# Computed heats of reaction (gas phase, 298.15 K, ±3 kJ/mol)

{"reaction": "CC(C)(Cl)CC(=O)O + CO ⇌ COC(=O)CC(C)(C)Cl + O", "type": "esterification with methanol", "delta_h_kj_per_mol": -21}
{"reaction": "O=C(CB(O)O)OP(=O)(O)O + C ⇌ CB(O)O + CC(=O)OP(=O)(O)O", "type": "exchange of groups with methane", "delta_h_kj_per_mol": 15}
{"reaction": "NCc1ccoc1N + ClCl ⇌ NCc1c(Cl)coc1N + Cl", "type": "chlorination of the aromatic ring", "delta_h_kj_per_mol": -115}
{"reaction": "C=COC(C=Cc1cccs1)C1CO1 + [H][H] ⇌ C=COC(CCc1cccs1)C1CO1", "type": "hydrogenation of the C=C bond", "delta_h_kj_per_mol": -113}
{"reaction": "CC(=O)Nc1ccncc1-c1ccccc1 + ClCl ⇌ O=C(CCl)Nc1ccncc1-c1ccccc1 + Cl", "type": "chlorination of a saturated carbon", "delta_h_kj_per_mol": -114}
{"reaction": "O=[N+]([O-])c1ccc(-c2ccc(CCO)[nH]2)cc1 + O[N+](=O)[O-] ⇌ O=[N+]([O-])c1ccc(-c2cc([N+](=O)[O-])c(CCO)[nH]2)cc1 + O", "type": "nitration of the aromatic ring with nitric acid", "delta_h_kj_per_mol": -131}
{"reaction": "CN(C)C=CCOO + ClCl ⇌ CN(C)C=CC(Cl)OO + Cl", "type": "chlorination of a saturated carbon", "delta_h_kj_per_mol": -141}
{"reaction": "CC(=O)c1coc(S(C)(=O)=O)n1 + CN ⇌ CN=C(C)c1coc(S(C)(=O)=O)n1 + O", "type": "imine formation with methylamine", "delta_h_kj_per_mol": -8}
{"reaction": "CN(C)C1CCN(C(C)(C)C)C(=O)C1 + C ⇌ CC + CC(C)N1CCC(N(C)C)CC1=O", "type": "exchange of groups with methane", "delta_h_kj_per_mol": 2}
{"reaction": "COC(=O)c1cc(C(C)(C)C)ccn1 + ClCl ⇌ COC(=O)c1cc(C(C)(C)CCl)ccn1 + Cl", "type": "chlorination of a saturated carbon", "delta_h_kj_per_mol": -118}
{"reaction": "O=C(O)Cc1cccc(P(=O)(O)O)c1 + ClCl ⇌ O=C(O)C(Cl)c1cccc(P(=O)(O)O)c1 + Cl", "type": "chlorination of a saturated carbon", "delta_h_kj_per_mol": -103}
{"reaction": "COC(=O)C1CCN(C2CC2)C(=O)C1 + O ⇌ CO + O=C(O)C1CCN(C2CC2)C(=O)C1", "type": "hydrolysis of the C(=O)-O bond", "delta_h_kj_per_mol": 22}